# Vibrations of C[Si@](CO)(CC(F)(F)F)[C@H]1CCCCC[C@@H]2O[C@@H]12, C12H21F3O2Si, computed (gas phase, harmonic)

Harmonic vibrations (cm^-1): 24, 50, 53, 63, 73, 100, 108, 135, 144, 154, 159, 176, 192, 207, 218, 230, 277, 294, 314, 318, 355, 358, 362, 403, 430, 476, 482, 528, 539, 594, 624, 650, 673, 700, 721, 733, 765, 775, 811, 828, 839, 857, 868, 877, 896, 916, 947, 976, 991, 1015, 1034, 1052, 1059, 1088, 1111, 1116, 1131, 1137, 1155, 1184, 1191, 1219, 1241, 1245, 1252, 1259, 1278, 1285, 1294, 1297, 1315, 1322, 1350, 1363, 1376, 1377, 1381, 1385, 1387, 1392, 1457, 1464, 1472, 1486, 1489, 1494, 1496, 1503, 1507, 1519, 2990, 3016, 3018, 3020, 3031, 3034, 3040, 3047, 3056, 3060, 3063, 3068, 3078, 3087, 3097, 3112, 3116, 3124, 3128, 3131, 3838
Zero-point energy: 202.4 kcal/mol
Entropy at 298.15 K (vibrations below 60 cm^-1 counted as 60): 609.6 J/(mol K)
Rotational constants (GHz): 0.618, 0.236, 0.212